A relaxed molecule: calculated positions (Å); atoms in the order of the SMILES, hydrogens last

C=C[C@H](O/C=C/Cl)[S@](C)=O:

Positions:
C1 -0.571 1.237 2.114
C2 0.549 0.693 1.642
C3 0.794 0.413 0.205
O4 -0.330 0.730 -0.576
C5 -0.090 0.851 -1.916
C6 -1.104 0.826 -2.775
Cl7 -0.842 1.056 -4.459
S8 1.255 -1.370 -0.061
C9 -0.243 -2.079 0.621
O10 2.361 -1.641 0.889
H11 -1.376 1.525 1.456
H12 -0.689 1.413 3.174
H13 1.359 0.400 2.297
H14 1.685 0.943 -0.148
H15 0.938 0.996 -2.223
H16 -2.128 0.677 -2.473
H17 -0.164 -3.154 0.484
H18 -1.097 -1.688 0.071
H19 -0.307 -1.830 1.677

Bonds of each atom but hydrogen, with their lengths:
C1: C2 1.332, H11 1.079, H12 1.081
C2: C1 1.332, C3 1.484, H13 1.082
C3: C2 1.484, O4 1.405, S8 1.861, H14 1.095
O4: C3 1.405, C5 1.367
C5: O4 1.367, C6 1.329, H15 1.083
C6: C5 1.329, Cl7 1.720, H16 1.078
Cl7: C6 1.720
S8: C3 1.861, C9 1.792, O10 1.483
C9: S8 1.792, H17 1.087, H18 1.088, H19 1.087
O10: S8 1.483